Geometry (computed, isolated molecules, Å, at the energy minimum)

30
C13H15NO
C -1.1973 0.5219 3.5271
C -1.5214 3.0594 0.7178
C 0.9191 -0.7443 -1.0827
H 2.3109 -3.1323 -1.2113
C -0.4155 0.5102 1.1036
C 1.7403 -2.8078 -2.0783
H 2.2837 -3.1291 -2.9626
C 0.7989 -1.3830 0.1854
H 0.3788 1.0268 -2.1760
H -1.9514 4.0420 0.5837
H 1.8524 0.2405 -3.4337
C 1.4927 -0.7867 -3.4316
O -1.9834 -0.6656 3.5072
H 2.1079 -1.3553 -4.1232
C 0.3398 0.5044 -1.2323
H 1.2173 -2.3655 0.3360
H -1.6116 1.2438 4.2352
C -0.8881 2.4369 -0.3238
H 0.4574 -0.7902 -3.7955
C -1.0764 1.1734 2.1783
H 0.7675 -3.3128 -2.0639
N 1.6224 -1.3622 -2.1107
C 0.1571 -0.7790 1.2323
H -2.1136 2.9250 2.7933
H 0.0673 -1.3078 2.1701
H -0.8118 2.9209 -1.2889
H -2.7907 -0.4680 3.0278
C -1.6149 2.4217 1.9747
C -0.3168 1.1479 -0.1581
H -0.2207 0.2149 3.9002
SMILES: CN(C)c1ccc2c(CO)cccc2c1